Conformers, computed (gas phase, atoms numbered as in the SMILES, hydrogens last, ±0.4 kJ/mol):

COC(=O)[C@H]1C(=O)OC[C@@H]1CC(C)=O

conformer	shape	energy above the lowest (kJ/mol)
1	C1-O2-C3-O4 5°; O2-C3-C5-C6 83°; C9-C10-C11-C12 63°; C10-C11-C12-C13 172°	0.0
2	C1-O2-C3-O4 1°; O2-C3-C5-C6 86°; C9-C10-C11-C12 -175°; C10-C11-C12-C13 -86°	0.1
3	C1-O2-C3-O4 2°; O2-C3-C5-C6 91°; C9-C10-C11-C12 178°; C10-C11-C12-C13 177°	1.1
4	C1-O2-C3-O4 -3°; O2-C3-C5-C6 -54°; C9-C10-C11-C12 66°; C10-C11-C12-C13 177°	2.7
5	C1-O2-C3-O4 -1°; O2-C3-C5-C6 -49°; C9-C10-C11-C12 70°; C10-C11-C12-C13 -177°	3.7

N#C[C@H]1CCC[C@H]2CO[C@H](C(=O)N[C@H]3CCNCS3)[C@H]21

conformer	shape	energy above the lowest (kJ/mol)
1	O9-C10-C11-O12 -174°; C10-C11-N13-C14 173°; C11-N13-C14-C15 136°; C2 on C3 axial; C8 on C7 axial; C10 on C20 equatorial; N13 on C14 equatorial	0.0
2	O9-C10-C11-O12 -176°; C10-C11-N13-C14 177°; C11-N13-C14-C15 113°; C2 on C3 axial; C8 on C7 axial; C10 on C20 equatorial; N13 on C14 equatorial	0.6
3	O9-C10-C11-O12 -175°; C10-C11-N13-C14 178°; C11-N13-C14-C15 94°; C2 on C3 axial; C8 on C7 axial; C10 on C20 equatorial; N13 on C14 equatorial	1.3
4	O9-C10-C11-O12 -158°; C10-C11-N13-C14 177°; C11-N13-C14-C15 102°; C2 on C3 equatorial; C8 on C7 equatorial; C10 on C20 axial; N13 on C14 equatorial	9.4
5	O9-C10-C11-O12 -61°; C10-C11-N13-C14 0°; C11-N13-C14-C15 153°; C2 on C3 equatorial; C8 on C7 equatorial; C10 on C20 axial; N13 on C14 equatorial	15.7

N#C[C@H]1CCC[C@H]2CO[C@H](C(=O)N[C@@H]3CCNCS3)[C@H]21

conformer	shape	energy above the lowest (kJ/mol)
1	O9-C10-C11-O12 -166°; C10-C11-N13-C14 -176°; C11-N13-C14-C15 -76°	0.0
2	O9-C10-C11-O12 -177°; C10-C11-N13-C14 177°; C11-N13-C14-C15 -91°	6.7
3	O9-C10-C11-O12 -176°; C10-C11-N13-C14 -170°; C11-N13-C14-C15 -133°	7.2
4	O9-C10-C11-O12 -49°; C10-C11-N13-C14 176°; C11-N13-C14-C15 -71°	17.0
5	O9-C10-C11-O12 -115°; C10-C11-N13-C14 -3°; C11-N13-C14-C15 -106°; C2 on C3 equatorial; C8 on C7 equatorial; C10 on C20 axial; N13 on C14 axial	18.1